Proton affinities of CN(C)N1CCOC(C(N)=O)C1, calculated (isolated molecules, 298.15 K, ±2 kJ/mol):

ion formed	atom	proton affinity (kJ/mol)
CN(C)[NH+]1CCOC(C(N)=O)C1	N	942.5
CN(C)N1CCOC(C(N)=[OH+])C1	O	890.0